Calculated enthalpies of homolysis (gas phase, 298.15 K, machine-learned potential, ±2 kJ/mol)

**CC(C)C1CC(=O)N(C(C)C)C1**

bond: radicals formed; enthalpy of homolysis (kJ/mol)
C-C: C[CH]N1CC(C(C)C)CC1=O + [CH3] (methyl radical); 347
C-C: C[CH]C (isopropyl radical) + CC(C)N1C[CH]CC1=O; 362
C-C: [CH3] (methyl radical) + C[CH]C1CC(=O)N(C(C)C)C1; 372
C-H: CC(C)C1[CH]N(C(C)C)C(=O)C1 + [H] (hydrogen atom); 386
C-N: CC(C)C1C[N]C(=O)C1 + C[CH]C (isopropyl radical); 395
C-H: C[C](C)N1CC(C(C)C)CC1=O + [H] (hydrogen atom); 397
C-H: CC(C)C1[CH]C(=O)N(C(C)C)C1 + [H] (hydrogen atom); 400
C-H: CC(C)[C]1CC(=O)N(C(C)C)C1 + [H] (hydrogen atom); 407
C-H: C[C](C)C1CC(=O)N(C(C)C)C1 + [H] (hydrogen atom); 409
C-H: [CH2]C(C)N1CC(C(C)C)CC1=O + [H] (hydrogen atom); 426
C-H: [CH2]C(C)C1CC(=O)N(C(C)C)C1 + [H] (hydrogen atom); 426

**CC(C)C1CC(=O)N(C2CC2)C1**

C-C: C[CH]C (isopropyl radical) + O=C1C[CH]CN1C1CC1; 363
C-C: [CH3] (methyl radical) + C[CH]C1CC(=O)N(C2CC2)C1; 372
C-H: CC(C)C1[CH]N(C2CC2)C(=O)C1 + [H] (hydrogen atom); 389
C-H: CC(C)C1[CH]C(=O)N(C2CC2)C1 + [H] (hydrogen atom); 400
C-H: CC(C)[C]1CC(=O)N(C2CC2)C1 + [H] (hydrogen atom); 408
C-H: C[C](C)C1CC(=O)N(C2CC2)C1 + [H] (hydrogen atom); 409
C-H: CC(C)C1CC(=O)N([C]2CC2)C1 + [H] (hydrogen atom); 423
C-H: [CH2]C(C)C1CC(=O)N(C2CC2)C1 + [H] (hydrogen atom); 427
C-N: CC(C)C1C[N]C(=O)C1 + [CH]1CC1; 431
C-H: CC(C)C1CC(=O)N(C2[CH]C2)C1 + [H] (hydrogen atom); 458

**CC(C)C1CC(=O)N(Cc2ccccc2)C1**

C-N: CC(C)C1C[N]C(=O)C1 + [CH2]c1ccccc1 (benzyl radical); 350
C-H: CC(C)C1CC(=O)N([CH]c2ccccc2)C1 + [H] (hydrogen atom); 358
C-C: C[CH]C (isopropyl radical) + O=C1C[CH]CN1Cc1ccccc1; 362
C-C: [CH3] (methyl radical) + C[CH]C1CC(=O)N(Cc2ccccc2)C1; 372
C-H: CC(C)C1[CH]N(Cc2ccccc2)C(=O)C1 + [H] (hydrogen atom); 389
C-H: CC(C)C1[CH]C(=O)N(Cc2ccccc2)C1 + [H] (hydrogen atom); 399
C-C: [CH2]N1CC(C(C)C)CC1=O + [c]1ccccc1 (phenyl radical); 403
C-H: CC(C)[C]1CC(=O)N(Cc2ccccc2)C1 + [H] (hydrogen atom); 406
C-H: C[C](C)C1CC(=O)N(Cc2ccccc2)C1 + [H] (hydrogen atom); 409
C-H: [CH2]C(C)C1CC(=O)N(Cc2ccccc2)C1 + [H] (hydrogen atom); 427
C-H: CC(C)C1CC(=O)N(Cc2[c]cccc2)C1 + [H] (hydrogen atom); 471
C-H: CC(C)C1CC(=O)N(Cc2c[c]ccc2)C1 + [H] (hydrogen atom); 471
C-H: CC(C)C1CC(=O)N(Cc2cc[c]cc2)C1 + [H] (hydrogen atom); 472

**CC(C)C1CC(=O)N(Cl)C1**

Cl-N: CC(C)C1C[N]C(=O)C1 + [Cl] (chlorine atom); 268
C-C: C[CH]C (isopropyl radical) + O=C1C[CH]CN1Cl; 366
C-C: [CH3] (methyl radical) + C[CH]C1CC(=O)N(Cl)C1; 373
C-H: CC(C)C1[CH]N(Cl)C(=O)C1 + [H] (hydrogen atom); 396
C-H: CC(C)C1[CH]C(=O)N(Cl)C1 + [H] (hydrogen atom); 399
C-H: CC(C)[C]1CC(=O)N(Cl)C1 + [H] (hydrogen atom); 409
C-H: C[C](C)C1CC(=O)N(Cl)C1 + [H] (hydrogen atom); 410
C-H: [CH2]C(C)C1CC(=O)N(Cl)C1 + [H] (hydrogen atom); 427